# Reaction enthalpies from bond strengths (computed, gas phase, 298.15 K, bond dissociation enthalpies in kJ/mol, from a machine-learned potential, ±2 kJ/mol)

COCOC(=O)C(N)NC(C)=O + CCl (chloromethane) → COC (dimethyl ether) + CC(=O)NC(N)C(=O)OCCl; broken O-C in COCOC(=O)C(N)NC(C)=O 367.1, C-Cl in CCl (chloromethane) 349.7; formed O-C in COC (dimethyl ether) 349.5, C-Cl in CC(=O)NC(N)C(=O)OCCl 340.1; ΔH 716.8 - 689.6 = 27.2 kJ/mol